**Bond dissociation enthalpies, calculated (isolated molecules, 298.15 K, from a machine-learned potential, ±2 kJ/mol)**

CC(=O)Nc1ccc2cccc(F)c2c1:

bond: radicals formed | bond dissociation enthalpy (kJ/mol)
- C-F: CC(=O)Nc1ccc2ccc[c]c2c1 + fluorine atom, [F] | 530
- C-H: CC(=O)Nc1ccc2cc[c]c(F)c2c1 + hydrogen atom, [H] | 483
- C-H: CC(=O)Nc1[c]c2c(F)cccc2cc1 + hydrogen atom, [H] | 480
- C-H: CC(=O)Nc1ccc2[c]ccc(F)c2c1 + hydrogen atom, [H] | 477
- C-H: CC(=O)Nc1c[c]c2cccc(F)c2c1 + hydrogen atom, [H] | 474
- C-H: CC(=O)Nc1ccc2c[c]cc(F)c2c1 + hydrogen atom, [H] | 474
- C-H: CC(=O)Nc1[c]cc2cccc(F)c2c1 + hydrogen atom, [H] | 473
- C-N: CC([NH])=O + Fc1cccc2cc[c]cc12 | 460
- C-H: [CH2]C(=O)Nc1ccc2cccc(F)c2c1 + hydrogen atom, [H] | 410
- N-H: CC(=O)[N]c1ccc2cccc(F)c2c1 + hydrogen atom, [H] | 398
- C-C: methyl radical, [CH3] + O=[C]Nc1ccc2cccc(F)c2c1 | 368
- C-N: acetyl radical, C[C]=O + [NH]c1ccc2cccc(F)c2c1 | 341

C=CCS(=O)(=O)NCCC:

- C-H: [CH]=CCS(=O)(=O)NCCC + hydrogen atom, [H] | 466
- C-H: C=[C]CS(=O)(=O)NCCC + hydrogen atom, [H] | 462
- C-C: vinyl radical, [CH]=C + [CH2]S(=O)(=O)NCCC | 433
- C-H: [CH2]CCNS(=O)(=O)CC=C + hydrogen atom, [H] | 424
- N-H: C=CCS(=O)(=O)[N]CCC + hydrogen atom, [H] | 419
- C-H: C=CCS(=O)(=O)NC[CH]C + hydrogen atom, [H] | 417
- C-H: C=CCS(=O)(=O)N[CH]CC + hydrogen atom, [H] | 394
- C-C: [CH2]CNS(=O)(=O)CC=C + methyl radical, [CH3] | 379
- C-N: C=CCS([NH])(=O)=O + [CH2]CC | 375
- C-H: C=C[CH]S(=O)(=O)NCCC + hydrogen atom, [H] | 366
- C-C: [CH2]NS(=O)(=O)CC=C + ethyl radical, [CH2]C | 353
- N-S: C=CC[S](=O)=O + CCC[NH] | 314
- C-S: allyl radical, [CH2]C=C + CCCN[S](=O)=O | 252